Electron affinities of radicals (calculated, isolated molecules, 298.15 K, machine-learned potential, ±0.5 kcal/mol):

{"radical": "[C]#CCC=C=CC=O", "anion": "[C-]#CCC=C=CC=O", "electron_affinity_kcal_per_mol": 76.6}
{"radical": "[C]#CCC=C=CCC=O", "anion": "[C-]#CCC=C=CCC=O", "electron_affinity_kcal_per_mol": 73.2}
{"radical": "C#CCC=C=C[CH]C=O", "anion": "C#CCC=C=C[CH-]C=O", "electron_affinity_kcal_per_mol": 47.3}
{"radical": "[C]#CCC=C=CCCC#N", "anion": "[C-]#CCC=C=CCCC#N", "electron_affinity_kcal_per_mol": 75.9}
{"radical": "C#CCC=C=CC[CH]C#N", "anion": "C#CCC=C=CC[CH-]C#N", "electron_affinity_kcal_per_mol": 40.0}